Conformers (calculated, isolated molecules, atoms numbered as in the SMILES, hydrogens last, from a machine-learned potential, ±0.1 kcal/mol):

**COC(=O)[C@@H]1SCC[C@]2(C(=O)OC)NCC[C@@H]12**

conformer	shape	energy above the lowest (kcal/mol)
1	C1-O2-C3-O4 -2°; O2-C3-C5-S6 -73°; C8-C9-C10-O11 129°; C9-C10-O12-C13 -176°; C3 on C5 equatorial; C10 on C9 axial; N14 on C9 equatorial; C16 on C17 equatorial	0.00
2	C1-O2-C3-O4 -2°; O2-C3-C5-S6 -75°; C8-C9-C10-O11 -97°; C9-C10-O12-C13 -178°; C3 on C5 equatorial; C10 on C9 axial; N14 on C9 equatorial; C16 on C17 equatorial	0.99
3	C1-O2-C3-O4 2°; O2-C3-C5-S6 70°; C8-C9-C10-O11 132°; C9-C10-O12-C13 -176°; C3 on C5 equatorial; C10 on C9 axial; N14 on C9 equatorial; C16 on C17 equatorial	1.16

**COC(=O)[C@@H]1SCC[C@]2(C(=O)OC)NCC[C@H]12**

conformer	shape	energy above the lowest (kcal/mol)
1	C1-O2-C3-O4 0°; O2-C3-C5-S6 -171°; C8-C9-C10-O11 111°; C9-C10-O12-C13 -179°; C3 on C5 equatorial; C10 on C9 axial; N14 on C9 equatorial; C16 on C17 axial	0.00
2	C1-O2-C3-O4 0°; O2-C3-C5-S6 15°; C8-C9-C10-O11 -139°; C9-C10-O12-C13 177°	0.00
3	C1-O2-C3-O4 1°; O2-C3-C5-S6 -169°; C8-C9-C10-O11 -124°; C9-C10-O12-C13 179°; hydrogen bond N14-H···O11 2.14 Å	0.08
4	C1-O2-C3-O4 -1°; O2-C3-C5-S6 -48°; C8-C9-C10-O11 62°; C9-C10-O12-C13 179°	0.16
5	C1-O2-C3-O4 0°; O2-C3-C5-S6 -38°; C8-C9-C10-O11 111°; C9-C10-O12-C13 -179°; C3 on C5 equatorial; C10 on C9 axial; N14 on C9 equatorial; C16 on C17 axial	0.25

**O=C(OCS(=O)(=O)c1ccccc1)c1cncnn1**

conformer	shape	energy above the lowest (kcal/mol)
1	O1-C2-O3-C4 16°; C2-O3-C4-S5 96°; O3-C4-S5-O6 -47°; C4-S5-C8-C9 103°; O1-C2-C14-C15 14°	0.00
2	O1-C2-O3-C4 9°; C2-O3-C4-S5 103°; O3-C4-S5-O6 -167°; C4-S5-C8-C9 -89°; O1-C2-C14-C15 14°	0.34
3	O1-C2-O3-C4 8°; C2-O3-C4-S5 100°; O3-C4-S5-O6 -167°; C4-S5-C8-C9 -87°; O1-C2-C14-C15 1°	0.37
4	O1-C2-O3-C4 -4°; C2-O3-C4-S5 -171°; O3-C4-S5-O6 173°; C4-S5-C8-C9 97°; O1-C2-C14-C15 -7°	1.17